Reaction energies, calculated (gas phase, 298.15 K, from a machine-learned potential, ±0.6 kcal/mol)

reaction: heat of reaction (kcal/mol); Gibbs energy of reaction (kcal/mol); log10 K
CCOC=CC(C)C + hydrogen bromide (Br) → CCOC(Br)CC(C)C: -18.2; -7.4; 5.4
CCOC=CC(C)C + bromine (BrBr) → CCOC(Br)C(Br)C(C)C: -28.8; -17.3; 12.6